Enthalpies of homolysis, calculated (isolated molecules, 298.15 K, some bonds left out, machine-learned potential, ±0.6 kcal/mol)

**C[Si](C)(C)C(CO)Cc1ccc([N+](=O)[O-])cc1**

bond: radicals formed; enthalpy of homolysis (kcal/mol)
C-H: C[Si](C)(C)C(CO)Cc1c[c]c([N+](=O)[O-])cc1 + hydrogen atom, [H]; 115.2
C-H: C[Si](C)(C)C(CO)Cc1[c]cc([N+](=O)[O-])cc1 + hydrogen atom, [H]; 113.2
O-H: C[Si](C)(C)C(C[O])Cc1ccc([N+](=O)[O-])cc1 + hydrogen atom, [H]; 106.1
C-C: [CH2]C(CO)[Si](C)(C)C + O=[N+]([O-])c1cc[c]cc1; 102.1
C-H: [CH2][Si](C)(C)C(CO)Cc1ccc([N+](=O)[O-])cc1 + hydrogen atom, [H]; 101.2
C-H: C[Si](C)(C)[C](CO)Cc1ccc([N+](=O)[O-])cc1 + hydrogen atom, [H]; 95.5
C-H: C[Si](C)(C)C([CH]O)Cc1ccc([N+](=O)[O-])cc1 + hydrogen atom, [H]; 93.9
C-O: [CH2]C(Cc1ccc([N+](=O)[O-])cc1)[Si](C)(C)C + hydroxyl radical, [OH]; 93.0
C-Si: methyl radical, [CH3] + C[Si](C)C(CO)Cc1ccc([N+](=O)[O-])cc1; 92.8
C-Si: C[Si](C)C + O=[N+]([O-])c1ccc(C[CH]CO)cc1; 88.7
C-H: C[Si](C)(C)C([CH]c1ccc([N+](=O)[O-])cc1)CO + hydrogen atom, [H]; 84.4
C-C: C[Si](C)(C)[CH]Cc1ccc([N+](=O)[O-])cc1 + [CH2]O; 83.5
C-C: C[Si](C)(C)[CH]CO + [CH2]c1ccc([N+](=O)[O-])cc1; 74.5

**C[Si](C)(C)CC(CO)B(O)O**

B-O: C[Si](C)(C)CC([B]O)CO + hydroxyl radical, [OH]; 149.9
O-H: C[Si](C)(C)CC(CO)B([O])O + hydrogen atom, [H]; 115.3
O-H: C[Si](C)(C)CC(C[O])B(O)O + hydrogen atom, [H]; 106.8
C-H: [CH2][Si](C)(C)CC(CO)B(O)O + hydrogen atom, [H]; 101.2
C-B: C[Si](C)(C)C[CH]CO + O[B]O; 100.2
C-O: [CH2]C(C[Si](C)(C)C)B(O)O + hydroxyl radical, [OH]; 96.0
C-H: C[Si](C)(C)[CH]C(CO)B(O)O + hydrogen atom, [H]; 95.2
C-H: C[Si](C)(C)CC([CH]O)B(O)O + hydrogen atom, [H]; 94.7
C-Si: methyl radical, [CH3] + C[Si](C)CC(CO)B(O)O; 92.4
C-Si: C[Si](C)C + [CH2]C(CO)B(O)O; 88.8
C-H: C[Si](C)(C)C[C](CO)B(O)O + hydrogen atom, [H]; 86.8
C-C: [CH2][Si](C)(C)C + OC[CH]B(O)O; 78.7
C-C: C[Si](C)(C)C[CH]B(O)O + [CH2]O; 77.4

**Cc1ccc(C(CO)CO)cc1**

C-H: Cc1[c]cc(C(CO)CO)cc1 + hydrogen atom, [H]; 112.4
C-H: Cc1c[c]c(C(CO)CO)cc1 + hydrogen atom, [H]; 111.8
O-H: Cc1ccc(C(C[O])CO)cc1 + hydrogen atom, [H]; 105.4
C-C: methyl radical, [CH3] + OCC(CO)c1cc[c]cc1; 103.4
C-C: Cc1cc[c]cc1 + OC[CH]CO; 103.4
C-O: [CH2]C(CO)c1ccc(C)cc1 + hydroxyl radical, [OH]; 94.5
C-H: Cc1ccc(C([CH]O)CO)cc1 + hydrogen atom, [H]; 93.2
C-H: Cc1ccc([C](CO)CO)cc1 + hydrogen atom, [H]; 89.7
C-H: [CH2]c1ccc(C(CO)CO)cc1 + hydrogen atom, [H]; 89.5
C-C: Cc1ccc([CH]CO)cc1 + [CH2]O; 76.1

**Cc1ccc(CC(CO)C(C)C)cc1**

C-H: Cc1[c]cc(CC(CO)C(C)C)cc1 + hydrogen atom, [H]; 112.4
C-H: Cc1c[c]c(CC(CO)C(C)C)cc1 + hydrogen atom, [H]; 112.3
O-H: Cc1ccc(CC(C[O])C(C)C)cc1 + hydrogen atom, [H]; 104.0
C-C: methyl radical, [CH3] + CC(C)C(CO)Cc1cc[c]cc1; 103.0
C-C: Cc1cc[c]cc1 + [CH2]C(CO)C(C)C; 102.5
C-H: [CH2]C(C)C(CO)Cc1ccc(C)cc1 + hydrogen atom, [H]; 101.1
C-H: Cc1ccc(C[C](CO)C(C)C)cc1 + hydrogen atom, [H]; 96.7
C-H: C[C](C)C(CO)Cc1ccc(C)cc1 + hydrogen atom, [H]; 95.5
C-H: Cc1ccc(CC([CH]O)C(C)C)cc1 + hydrogen atom, [H]; 94.5
C-O: [CH2]C(Cc1ccc(C)cc1)C(C)C + hydroxyl radical, [OH]; 93.9
C-H: [CH2]c1ccc(CC(CO)C(C)C)cc1 + hydrogen atom, [H]; 89.0
C-H: Cc1ccc([CH]C(CO)C(C)C)cc1 + hydrogen atom, [H]; 86.9
C-C: C[CH]C(CO)Cc1ccc(C)cc1 + methyl radical, [CH3]; 86.2
C-C: Cc1ccc(C[CH]CO)cc1 + isopropyl radical, C[CH]C; 85.4
C-C: Cc1ccc(C[CH]C(C)C)cc1 + [CH2]O; 84.9
C-C: [CH2]c1ccc(C)cc1 + CC(C)[CH]CO; 75.6

**Cc1ccc(CC(CO)C2CCC2)cc1**

C-H: Cc1[c]cc(CC(CO)C2CCC2)cc1 + hydrogen atom, [H]; 112.3
C-H: Cc1c[c]c(CC(CO)C2CCC2)cc1 + hydrogen atom, [H]; 111.8
O-H: Cc1ccc(CC(C[O])C2CCC2)cc1 + hydrogen atom, [H]; 104.2
C-C: Cc1cc[c]cc1 + [CH2]C(CO)C1CCC1; 103.5
C-C: methyl radical, [CH3] + OCC(Cc1cc[c]cc1)C1CCC1; 103.4
C-H: Cc1ccc(CC(CO)C2[CH]CC2)cc1 + hydrogen atom, [H]; 100.2
C-H: Cc1ccc(CC(CO)C2C[CH]C2)cc1 + hydrogen atom, [H]; 100.0
C-H: Cc1ccc(CC(CO)[C]2CCC2)cc1 + hydrogen atom, [H]; 97.8
C-H: Cc1ccc(C[C](CO)C2CCC2)cc1 + hydrogen atom, [H]; 96.7
C-H: Cc1ccc(CC([CH]O)C2CCC2)cc1 + hydrogen atom, [H]; 95.8
C-O: [CH2]C(Cc1ccc(C)cc1)C1CCC1 + hydroxyl radical, [OH]; 94.4
C-C: Cc1ccc(C[CH]CO)cc1 + [CH]1CCC1; 90.2
C-H: [CH2]c1ccc(CC(CO)C2CCC2)cc1 + hydrogen atom, [H]; 89.8
C-H: Cc1ccc([CH]C(CO)C2CCC2)cc1 + hydrogen atom, [H]; 88.0
C-C: Cc1ccc(C[CH]C2CCC2)cc1 + [CH2]O; 85.5
C-C: [CH2]c1ccc(C)cc1 + OC[CH]C1CCC1; 76.7

**Cc1ccc(CC(CO)CCO)cc1**

C-H: Cc1[c]cc(CC(CO)CCO)cc1 + hydrogen atom, [H]; 112.3
C-H: Cc1c[c]c(CC(CO)CCO)cc1 + hydrogen atom, [H]; 112.1
O-H: Cc1ccc(CC(CO)CC[O])cc1 + hydrogen atom, [H]; 105.1
O-H: Cc1ccc(CC(C[O])CCO)cc1 + hydrogen atom, [H]; 105.0
C-C: Cc1cc[c]cc1 + [CH2]C(CO)CCO; 103.8
C-C: methyl radical, [CH3] + OCCC(CO)Cc1cc[c]cc1; 103.1
C-H: Cc1ccc(CC([CH]CO)CO)cc1 + hydrogen atom, [H]; 99.5
C-H: Cc1ccc(C[C](CO)CCO)cc1 + hydrogen atom, [H]; 98.1
C-H: Cc1ccc(CC([CH]O)CCO)cc1 + hydrogen atom, [H]; 97.6
C-O: [CH2]C(CCO)Cc1ccc(C)cc1 + hydroxyl radical, [OH]; 96.5
C-O: [CH2]CC(CO)Cc1ccc(C)cc1 + hydroxyl radical, [OH]; 95.8
C-H: Cc1ccc(CC(CO)C[CH]O)cc1 + hydrogen atom, [H]; 95.0
C-C: Cc1ccc(C[CH]CO)cc1 + [CH2]CO; 90.7
C-H: [CH2]c1ccc(CC(CO)CCO)cc1 + hydrogen atom, [H]; 89.4
C-H: Cc1ccc([CH]C(CO)CCO)cc1 + hydrogen atom, [H]; 89.3
C-C: [CH2]C(CO)Cc1ccc(C)cc1 + [CH2]O; 87.7
C-C: Cc1ccc(C[CH]CCO)cc1 + [CH2]O; 86.6
C-C: [CH2]c1ccc(C)cc1 + OC[CH]CCO; 76.4